Isomers, calculated (isolated molecules, 298.15 K):

C5H10N2O (±0.008 eV):

isomer,relative enthalpy (eV)
C[C@H]1NC(=O)[C@@H]1CN,0.000
C[C@H]1NC(=O)[C@H]1CN,0.079

C10H16F3OP (±0.03 eV):

isomer,relative enthalpy (eV)
CP(C)[C@]1(C(F)(F)F)C[C@H]2COCC[C@H]21,0.000
C=C[C@@H](C[C@@H](C=C)OC(F)(F)F)P(C)C,0.098

C9H16ClNOS (±0.01 eV):

isomer,relative enthalpy (eV)
OCC[C@]1(Cl)NC[C@@H]2CCSC[C@H]21,0.000
OCC[C@]1(Cl)NC[C@H]2CCSC[C@H]21,0.081
OCC[C@]1(Cl)NC[C@@H]2CCSC[C@@H]21,0.117
OCC[C@]1(Cl)NC[C@H]2CCSC[C@@H]21,0.249

C16H14N2O3 (±0.013 eV):

isomer,relative enthalpy (eV)
O=C(O[C@H]1C[C@@H](C#Cc2cc[nH]n2)CO1)c1ccccc1,0.000
O=C(O[C@H]1C[C@H](C#Cc2cc[nH]n2)CO1)c1ccccc1,0.033

C11H21N3O2S (±0.012 eV):

isomer,relative enthalpy (eV)
NS(=O)(=O)[C@H]1C[C@]23CCCCN[C@H]2CCN[C@H]13,0.000
NS(=O)(=O)[C@H]1C[C@@]23CCCCN[C@H]2CCN[C@@H]13,0.006
NS(=O)(=O)[C@H]1C[C@@]23CCCCN[C@H]2CCN[C@H]13,0.921
NS(=O)(=O)[C@H]1C[C@]23CCCCN[C@@H]2CCN[C@@H]13,1.228

C13H14O3 (±0.011 eV):

isomer,relative enthalpy (eV)
O=C1OC[C@H](C2CC2)[C@H]1Oc1ccccc1,0.000
O=C1OC[C@H](C2CC2)[C@@H]1Oc1ccccc1,0.017

C12H13F (±0.01 eV):

isomer,relative enthalpy (eV)
C/C(=C/C1CC1)c1ccc(F)cc1,0.000
C/C(=C\C1CC1)c1ccc(F)cc1,0.069

C12H17NO (±0.01 eV):

isomer,relative enthalpy (eV)
NC[C@H]1CC[C@@H](Oc2ccccc2)C1,0.000
NC[C@H]1CC[C@H](Oc2ccccc2)C1,0.015